Heats of reaction (calculated, isolated molecules, 298.15 K, ±0.02 to 0.05 eV)

| reaction | type | reaction enthalpy (eV) | ΔG (eV) |
| --- | --- | --- | --- |
| CC(C)(C)C1(C#N)CCCCCCS1 + C (methane) -> CC(C)C (isobutane) + CC1(C#N)CCCCCCS1 | exchange of groups with methane | 0.059 | -0.035 |
| CC(C)(C)C1(C#N)CCCCCCS1 + ClCl (chlorine) -> CC(C)(CCl)C1(C#N)CCCCCCS1 + Cl (hydrogen chloride) | chlorination of a saturated carbon | -1.178 | -1.153 |
| CC(C)(C)C1(C#N)CCCCCCS1 + O (water) -> CC(C)(C)C1(C(N)=O)CCCCCCS1 | addition of water to the C≡N bond | -0.704 | -0.167 |
| CC(C)(C)C1(C#N)CCCCCCS1 + OO (hydrogen peroxide) -> CC(C)(C)C1(C#N)CCCCCCS1=O + O (water) | oxidation of the sulfur atom with hydrogen peroxide | -2.100 | -2.005 |
| CC(C)(C)C1(C(=O)Nc2nnco2)NC1B(O)O + ClCl (chlorine) -> CC(C)(C)C1(C(=O)Nc2nnc(Cl)o2)NC1B(O)O + Cl (hydrogen chloride) | chlorination of the aromatic ring | -1.053 | -1.049 |
| CC(C)(C)C1(C(=O)Nc2nnco2)NC1B(O)O + ClCl (chlorine) -> CC(C)(C)C1(C(=O)Nc2nnco2)NC1(Cl)B(O)O + Cl (hydrogen chloride) | chlorination of a saturated carbon | -1.170 | -1.169 |
| CC(C)(C)C1(C(=O)Nc2nnco2)NC1B(O)O + C (methane) -> CC(C)(C)C1(C)NC1B(O)O + O=CNc1nnco1 | exchange of groups with methane | 0.315 | 0.141 |
| CC(C)(C)C1(C(=O)Nc2nnco2)NC1B(O)O + O (water) -> CC(C)(C)C1(C(=O)O)NC1B(O)O + Nc1nnco1 | hydrolysis of the C(=O)-N bond | 0.051 | -0.085 |
| CC(C)(C)C1(C)CC1 + ClCl (chlorine) -> CC(C)(CCl)C1(C)CC1 + Cl (hydrogen chloride) | chlorination of a saturated carbon | -1.265 | -1.228 |
| CC(C)(C)C1(C)CC1 + [H][H] (hydrogen) -> CC(C)(C)C(C)(C)C | opening of the three-membered ring with hydrogen | -1.513 | -1.090 |
| CC(C)(C)C1(C)CC1 + C (methane) -> CC (ethane) + CC(C)C1(C)CC1 | exchange of groups with methane | 0.111 | 0.041 |
| CC(C)(C)C1(C)CC1 + [H][H] (hydrogen) -> CCC(C)C(C)(C)C | opening of the three-membered ring with hydrogen | -1.458 | -1.138 |
| CC(C)(C)C1(COC2CCC(NO)C2)CCCCOO1 + C (methane) -> CC(C)(C)C1(C)CCCCOO1 + COC1CCC(NO)C1 | exchange of groups with methane | 0.177 | 0.025 |
| CC(C)(C)C1(COC2CCC(NO)C2)CCCCOO1 + ClCl (chlorine) -> CC(C)(C)C1(COC2CC(NO)CC2Cl)CCCCOO1 + Cl (hydrogen chloride) | chlorination of a saturated carbon | -1.211 | -1.172 |
| CC(C)(C)C1(COC2CCC(NO)C2)CCCCOO1 + C (methane) -> CC(C)C (isobutane) + CC1(COC2CCC(NO)C2)CCCCOO1 | exchange of groups with methane | 0.008 | -0.157 |